**Conformers of CS[C@H]1CCN[C@@H](NC[C@@H]2CCOC2)C1, computed (gas phase, atoms numbered as in the SMILES, hydrogens last, ±0.4 kJ/mol)**

| conformer | shape | ΔE (kJ/mol) |
| --- | --- | --- |
| 1 | C1-S2-C3-C4 -66°; N6-C7-N8-C9 -177°; C7-N8-C9-C10 171°; N8-C9-C10-C11 178°; S2 on C3 equatorial; N8 on C7 equatorial | 0.00 |
| 2 | C1-S2-C3-C4 65°; N6-C7-N8-C9 -59°; C7-N8-C9-C10 -180°; N8-C9-C10-C11 175°; S2 on C3 equatorial; N8 on C7 equatorial | 2.06 |
| 3 | C1-S2-C3-C4 65°; N6-C7-N8-C9 -163°; C7-N8-C9-C10 95°; N8-C9-C10-C11 47°; S2 on C3 equatorial; N8 on C7 equatorial | 2.39 |
| 4 | C1-S2-C3-C4 65°; N6-C7-N8-C9 -175°; C7-N8-C9-C10 54°; N8-C9-C10-C11 173°; S2 on C3 equatorial; N8 on C7 equatorial | 2.43 |
| 5 | C1-S2-C3-C4 172°; N6-C7-N8-C9 -174°; C7-N8-C9-C10 54°; N8-C9-C10-C11 174°; S2 on C3 equatorial; N8 on C7 equatorial | 3.11 |